# Calculated geometry (isolated molecules, Å, at the energy minimum)

## C=C(C)/C(Cc1ccc(C(F)(F)F)cc1)=N\O, C12H12F3NO

Rotational constants (GHz): 1.038, 0.211, 0.206

29
C12H12F3NO
C -1.1337 -1.5652 -1.6676
C -0.6448 0.7939 2.6336
C -0.1930 1.6160 0.4234
H 1.9694 -0.8495 1.2472
H -1.6169 0.3199 -3.5870
C -0.5988 0.3131 -3.2230
N 2.0536 -1.4790 -1.9847
C -1.4188 0.8351 3.9161
H 0.0903 1.0292 -3.6500
F -1.7730 -0.3923 4.3199
C -0.9490 1.6569 1.5909
C 1.1561 -0.1427 1.3486
F -0.6968 1.3705 4.9120
H -0.7605 -2.5769 -1.8134
C 1.6542 0.6300 -0.9908
H -1.1994 -1.3868 -0.5925
H -0.4328 2.2825 -0.3941
H 2.2734 -3.1269 -2.8159
H -2.1309 -1.4855 -2.0954
H -1.7695 2.3522 1.6863
O 1.5252 -2.5295 -2.7532
H 1.5130 1.5426 -1.5718
H 2.7162 0.5117 -0.7813
C 1.1960 -0.5460 -1.8100
C -0.2090 -0.5679 -2.3001
H 0.6423 -0.7769 3.3330
C 0.4114 -0.1074 2.5165
C 0.8637 0.7213 0.2910
F -2.5377 1.5574 3.8121

## C=C(C)C/C(=N\O)C(=O)O, C6H9NO3

Rotational constants (GHz): 1.608, 1.174, 0.771

19
C6H9NO3
H 0.9548 -2.7949 1.2983
C 1.6886 1.2214 -0.8578
H -0.9717 0.9027 1.3011
C 0.2569 1.0960 -0.4099
C -0.0499 -0.9947 0.8801
H -2.4058 1.7692 -1.5683
H -1.3910 -1.2785 -0.7728
H -2.1666 -1.3202 0.7956
H 0.9903 1.8068 -2.4914
C 0.9714 -1.7146 1.3451
O 1.8677 1.6457 -2.1135
O 2.6054 0.9639 -0.1289
H -1.1908 -2.6994 0.2614
C -0.0181 0.5178 0.9417
N -0.5953 1.5053 -1.2722
H 0.7802 0.8385 1.6067
H 1.8455 -1.2404 1.7677
O -1.9073 1.3900 -0.8400
C -1.2642 -1.6143 0.2572

## C=C(C)C/C(=N/O)C(C)=O, C7H11NO2

Rotational constants (GHz): 1.769, 1.019, 0.841

21
C7H11NO2
H 3.2329 1.4687 -1.4630
O -0.0859 2.2918 1.3176
C 0.0986 1.6879 0.2854
H -1.2855 1.1448 -1.2131
C -0.4211 -2.1181 -0.6317
O 2.3688 1.6305 -1.0787
H -2.6628 -1.6416 0.8452
C 1.0450 0.5061 0.3018
H -1.2101 2.8923 -0.8799
H -1.3724 -2.5113 -0.9829
C 0.6550 -0.6595 1.1621
H 0.2626 -2.9529 -0.4688
H 0.0857 2.0789 -1.8120
C -0.6239 1.9854 -0.9933
H 1.4904 -1.3598 1.1832
C -0.5906 -1.3260 0.6294
H -1.8612 -0.5984 2.1464
N 2.1482 0.4535 -0.3376
C -1.7678 -1.1800 1.2395
H 0.0177 -1.5045 -1.4211
H 0.4765 -0.2877 2.1715

## C=C(C)C/C(=N\O)C(C)=O, C7H11NO2

Rotational constants (GHz): 1.579, 1.158, 0.771

21
C7H11NO2
O 0.3493 -1.4213 1.9955
C 2.1641 -2.0418 0.5798
C 1.0696 -1.1328 1.0628
H 3.1194 -1.5214 0.5798
H 1.9672 -2.3448 -0.4476
C -1.6007 0.9051 -1.5039
C -0.3413 0.9972 0.7254
C -2.5133 -0.1776 0.5403
O 1.5251 1.7032 -1.1104
H -2.5001 0.5157 -1.9759
H -0.5218 0.8656 1.7895
H -1.5795 1.9890 -1.6261
H -3.3784 -0.5138 -0.0147
H -0.7304 0.5149 -2.0334
H 2.2808 1.7911 -1.6962
H -0.1333 2.0454 0.5159
C 0.8614 0.1787 0.3630
H -2.4456 -0.4492 1.5841
H 2.2024 -2.9124 1.2264
N 1.7601 0.4729 -0.5030
C -1.5549 0.5364 -0.0517